Conformers, calculated (gas phase, atoms numbered as in the SMILES, hydrogens last, ±0.004 eV)

CC(=O)[C@H]1NC[C@H](C=O)[C@@H]2S[C@@H](Cl)C[C@H]21:

| conformer | shape | ΔE (eV) |
| --- | --- | --- |
| 1 | C1-C2-C4-N5 82°; C6-C7-C8-O9 52°; C2 on C4 axial; C8 on C7 axial; S11 on C10 equatorial; C14 on C15 equatorial | 0.000 |
| 2 | C1-C2-C4-N5 139°; C6-C7-C8-O9 51°; C2 on C4 axial; C8 on C7 axial; S11 on C10 equatorial; C14 on C15 equatorial | 0.005 |
| 3 | C1-C2-C4-N5 142°; C6-C7-C8-O9 -115°; C2 on C4 axial; C8 on C7 axial; S11 on C10 equatorial; C14 on C15 equatorial | 0.024 |
| 4 | C1-C2-C4-N5 144°; C6-C7-C8-O9 -31°; hydrogen bond N5-H···O3 2.18 Å | 0.050 |

CC(=O)[C@H]1NC[C@@](NC(=O)c2ccccc2)(B(O)O)O1:

| conformer | shape | ΔE (eV) |
| --- | --- | --- |
| 1 | C1-C2-C4-N5 175°; C6-C7-N8-C9 -178°; C7-N8-C9-O10 -10°; N8-C9-C11-C12 -156°; C6-C7-B17-O18 12°; hydrogen bond O19-H···O10 1.72 Å | 0.000 |
| 2 | C1-C2-C4-N5 62°; C6-C7-N8-C9 -47°; C7-N8-C9-O10 10°; N8-C9-C11-C12 -23°; C6-C7-B17-O18 -170°; hydrogen bond N5-H···O10 2.09 Å | 0.209 |
| 3 | C1-C2-C4-N5 -54°; C6-C7-N8-C9 84°; C7-N8-C9-O10 -10°; N8-C9-C11-C12 -164°; C6-C7-B17-O18 -165° | 0.226 |

CC(=O)[C@H]1NC[C@@H](O)c2sccc21:

| conformer | shape | ΔE (eV) |
| --- | --- | --- |
| 1 | C1-C2-C4-N5 -40°; C6-C7-O8-H22 52° | 0.000 |
| 2 | C1-C2-C4-N5 152°; C6-C7-O8-H22 64°; hydrogen bond N5-H···O3 2.18 Å; hydrogen bond O8-H···O3 2.15 Å | 0.050 |
| 3 | C1-C2-C4-N5 -172°; C6-C7-O8-H22 -74° | 0.107 |
| 4 | C1-C2-C4-N5 42°; C6-C7-O8-H22 156° | 0.107 |
| 5 | C1-C2-C4-N5 -36°; C6-C7-O8-H22 -73° | 0.125 |

CC(=O)[C@H]1NC[C@]1(C=O)Oc1ccccc1Br:

| conformer | shape | ΔE (eV) |
| --- | --- | --- |
| 1 | C1-C2-C4-N5 178°; C6-C7-C8-O9 23°; C6-C7-O10-C11 72°; C7-O10-C11-C12 -6° | 0.000 |
| 2 | C1-C2-C4-N5 57°; C6-C7-C8-O9 20°; C6-C7-O10-C11 68°; C7-O10-C11-C12 0° | 0.034 |
| 3 | C1-C2-C4-N5 180°; C6-C7-C8-O9 49°; C6-C7-O10-C11 -3°; C7-O10-C11-C12 -99° | 0.069 |
| 4 | C1-C2-C4-N5 60°; C6-C7-C8-O9 26°; C6-C7-O10-C11 -151°; C7-O10-C11-C12 -18° | 0.101 |

CC(=O)[C@H]1NC[C@@]1(C=O)Oc1ccccc1Br:

| conformer | shape | ΔE (eV) |
| --- | --- | --- |
| 1 | C1-C2-C4-N5 174°; C6-C7-C8-O9 -5°; C6-C7-O10-C11 -68°; C7-O10-C11-C12 2° | 0.000 |
| 2 | C1-C2-C4-N5 -5°; C6-C7-C8-O9 -23°; C6-C7-O10-C11 -71°; C7-O10-C11-C12 -4° | 0.070 |
| 3 | C1-C2-C4-N5 -23°; C6-C7-C8-O9 -78°; C6-C7-O10-C11 -176°; C7-O10-C11-C12 -20° | 0.092 |
| 4 | C1-C2-C4-N5 -26°; C6-C7-C8-O9 -77°; C6-C7-O10-C11 -177°; C7-O10-C11-C12 -18° | 0.092 |

CC(=O)[C@H]1NC[C@H]2[C@@H]([C@H](C)c3nnn[nH]3)CNC[C@@H]3CCS[C@]32N1:

| conformer | shape | ΔE (eV) |
| --- | --- | --- |
| 1 | C1-C2-C4-N5 61°; C7-C8-C9-C10 -146°; C8-C9-C11-N12 72°; hydrogen bond N24-H···O3 2.10 Å | 0.000 |
| 2 | C1-C2-C4-N5 61°; C7-C8-C9-C10 -71°; C8-C9-C11-N12 -93°; hydrogen bond N24-H···O3 2.10 Å | 0.093 |
| 3 | C1-C2-C4-N5 -180°; C7-C8-C9-C10 -146°; C8-C9-C11-N12 67°; C2 on C4 axial; C8 on C7 equatorial; S22 on C23 axial; C19 on C23 equatorial | 0.105 |
| 4 | C1-C2-C4-N5 70°; C7-C8-C9-C10 -61°; C8-C9-C11-N12 58°; hydrogen bond N24-H···O3 2.10 Å | 0.168 |
| 5 | C1-C2-C4-N5 179°; C7-C8-C9-C10 -67°; C8-C9-C11-N12 57°; C2 on C4 axial; C8 on C7 equatorial; S22 on C23 axial; C19 on C23 equatorial | 0.248 |